# Effects of one substituent, computed (isolated molecules, 298.15 K, ±0.5 kcal/mol)

## Bond dissociation enthalpy

substituent: molecule, product, bond dissociation enthalpy (kcal/mol)
- amino: CCCNC(=O)OCN, [CH2]CC + [NH]C(=O)OCN, 94.9
- H: CCCNC(=O)OC, [CH2]CC + COC([NH])=O, 96.4
- bromo: CCCNC(=O)OCBr, [CH2]CC + [NH]C(=O)OCBr, 97.1
- ethynyl: C#CCOC(=O)NCCC, C#CCOC([NH])=O + [CH2]CC, 97.1
- methoxycarbonyl: CCCNC(=O)OCC(=O)OC, [CH2]CC + COC(=O)COC([NH])=O, 97.3
- formyl: CCCNC(=O)OCC=O, [CH2]CC + [NH]C(=O)OCC=O, 97.4
- carboxy: CCCNC(=O)OCC(=O)O, [CH2]CC + [NH]C(=O)OCC(=O)O, 97.8
- hydroxy: CCCNC(=O)OCO, [CH2]CC + [NH]C(=O)OCO, 97.9

## Deprotonation enthalpy

substituent: molecule, product, deprotonation enthalpy (kcal/mol)
- hydroxymethyl: NC(CCO)CC(F)(F)F, [NH-]C(CCO)CC(F)(F)F, 369.7
- acetamido: CC(=O)NCC(N)CC(F)(F)F, CC(=O)NCC([NH-])CC(F)(F)F, 370.7
- cyano: N#CCC(N)CC(F)(F)F, N#CCC([NH-])CC(F)(F)F, 373.8
- fluoro: NC(CF)CC(F)(F)F, [NH-]C(CF)CC(F)(F)F, 379.8
- methylthio: CSCC(N)CC(F)(F)F, CSCC([NH-])CC(F)(F)F, 380.1
- amino: NCC(N)CC(F)(F)F, [NH-]C(CN)CC(F)(F)F, 381.5
- tert-butyl: CC(C)(C)CC(N)CC(F)(F)F, CC(C)(C)CC([NH-])CC(F)(F)F, 382.2
- ethyl: CCCC(N)CC(F)(F)F, CCCC([NH-])CC(F)(F)F, 385.1

## Proton affinity

substituent: molecule, product, proton affinity (kcal/mol)
- nitro: O=[N+]([O-])c1ccc2nc([N+](=O)[O-])[nH]c2c1, O=[N+]([O-])c1ccc2[nH+]c([N+](=O)[O-])[nH]c2c1, 202.4
- trifluoromethyl: O=[N+]([O-])c1nc2ccc(C(F)(F)F)cc2[nH]1, O=[N+]([O-])c1[nH]c2cc(C(F)(F)F)ccc2[nH+]1, 205.8
- carbamoyl: NC(=O)c1ccc2nc([N+](=O)[O-])[nH]c2c1, NC(=O)c1ccc2[nH+]c([N+](=O)[O-])[nH]c2c1, 209.9
- acetoxy: CC(=O)Oc1ccc2nc([N+](=O)[O-])[nH]c2c1, CC(=O)Oc1ccc2[nH+]c([N+](=O)[O-])[nH]c2c1, 213.4
- phenyl: O=[N+]([O-])c1nc2ccc(-c3ccccc3)cc2[nH]1, O=[N+]([O-])c1[nH]c2cc(-c3ccccc3)ccc2[nH+]1, 214.9
- ethyl: CCc1ccc2nc([N+](=O)[O-])[nH]c2c1, CCc1ccc2[nH+]c([N+](=O)[O-])[nH]c2c1, 215.0
- tert-butyl: CC(C)(C)c1ccc2nc([N+](=O)[O-])[nH]c2c1, CC(C)(C)c1ccc2[nH+]c([N+](=O)[O-])[nH]c2c1, 216.1
- dimethylamino: CN(C)c1ccc2nc([N+](=O)[O-])[nH]c2c1, CN(C)c1ccc2[nH+]c([N+](=O)[O-])[nH]c2c1, 221.3